Calculated enthalpies of isomers of C7H15NO (gas phase, 298.15 K, ±0.8 kJ/mol)

isomer	enthalpy above the lowest of these (kJ/mol)
CCC/C(CCO)=N/C	18.1
CCC/C(CCO)=N\C	0.0